## Tautomers, calculated (gas phase, 298.15 K, ±0.5 kcal/mol)

| tautomer A | tautomer B | ΔH (A to B) (kcal/mol) | ΔG (A to B) (kcal/mol) |
| --- | --- | --- | --- |
| CN(CC1CC1)C(O)=CCN | CN(CC1CC1)C(=O)CCN | -20.6 | -21.7 |
| O=C1CC=CC=C1C(F)(F)F | O=C1C=CC=CC1C(F)(F)F | 0.8 | 1.1 |
| Oc1ccccc1C(F)(F)F | O=C1C=CC=CC1C(F)(F)F | 19.7 | 19.1 |
| NC(=O)C1C=CC2=NC(C(=O)O)=NC2=C1 | NC(=O)c1ccc2nc(C(=O)O)[nH]c2c1 | -40.0 | -39.4 |
| NC(=O)c1ccc2c(c1)=NC(C(=O)O)N=2 | NC(=O)c1ccc2nc(C(=O)O)[nH]c2c1 | -37.7 | -37.1 |
| NC(O)=c1ccc2c(c1)N=C(C(=O)O)N=2 | NC(=O)c1ccc2nc(C(=O)O)[nH]c2c1 | -36.1 | -36.1 |
| NC(=O)c1ccc2[nH]c(C(=O)O)nc2c1 | NC(=O)c1ccc2nc(C(=O)O)[nH]c2c1 | 0.0 | 0.1 |
| N=c1ncc(Br)c[nH]1 | Nc1ncc(Br)cn1 | -18.8 | -18.6 |
| C=CCc1cc(Cc2ccccc2)n[nH]1 | C=CCc1cc(Cc2ccccc2)[nH]n1 | 0.2 | 0.1 |
| CN(CO)C(O)=CC(=O)O | CN(CO)C(=O)CC(=O)O | -5.4 | -5.9 |
| CN(CO)C(=O)C=C(O)O | CN(CO)C(=O)CC(=O)O | -7.5 | -8.0 |
| C#CC1COC(O)=C1C(F)F | C#CC1COC(=O)C1C(F)F | -21.3 | -21.0 |
| C=CCOC(O)=CCF | C=CCOC(=O)CCF | -24.2 | -23.8 |